## Computed conformers of S[C@H]1CC[C@@H](/N=C\C2CCCCC2)C1 (isolated molecules, atoms numbered as in the SMILES, hydrogens last, ±0.4 kJ/mol)

conformer	shape	relative energy (kJ/mol)
1	H15-S1-C2-C3 -72°; C4-C5-N6-C7 -159°; N6-C7-C8-C9 112°; C7 on C8 equatorial	0.00
2	H15-S1-C2-C3 -60°; C4-C5-N6-C7 -133°; N6-C7-C8-C9 162°; C7 on C8 axial	4.00
3	H15-S1-C2-C3 -59°; C4-C5-N6-C7 -136°; N6-C7-C8-C9 -74°; C7 on C8 axial	5.67
4	H15-S1-C2-C3 -61°; C4-C5-N6-C7 -126°; N6-C7-C8-C9 161°; C7 on C8 axial	7.19